Bond dissociation enthalpies (computed, isolated molecules, 298.15 K, ±2 kJ/mol):

CS(=O)c1ncccc1F

| bond | radicals formed | bond dissociation enthalpy (kJ/mol) |
| --- | --- | --- |
| C-S | [CH3] + O=[S]c1ncccc1F | 215 |
| C-S | C[S]=O + Fc1[c]nccc1 | 237 |
| C-F | CS(=O)c1[c]cccn1 + [F] | 511 |
| C-H | [CH2]S(=O)c1ncccc1F + [H] | 430 |
| C-H | CS(=O)c1n[c]ccc1F + [H] | 457 |
| C-H | CS(=O)c1nc[c]cc1F + [H] | 476 |
| C-H | CS(=O)c1ncc[c]c1F + [H] | 481 |

CSc1cccnc1Br

| bond | radicals formed | bond dissociation enthalpy (kJ/mol) |
| --- | --- | --- |
| C-S | [CH3] + [S]c1cccnc1Br | 287 |
| C-S | C[S] + Brc1[c]cccn1 | 360 |
| C-Br | CSc1[c]nccc1 + [Br] | 314 |
| C-H | [CH2]Sc1cccnc1Br + [H] | 400 |
| C-H | CSc1[c]ccnc1Br + [H] | 472 |
| C-H | CSc1c[c]cnc1Br + [H] | 476 |
| C-H | CSc1cc[c]nc1Br + [H] | 454 |

CSc1cccnc1C(=O)O

| bond | radicals formed | bond dissociation enthalpy (kJ/mol) |
| --- | --- | --- |
| C-S | [CH3] + O=C(O)c1ncccc1[S] | 281 |
| C-S | C[S] + O=C(O)c1[c]cccn1 | 354 |
| C-C | CSc1[c]nccc1 + O=[C]O | 406 |
| C-O | CSc1cccnc1[C]=O + [OH] | 459 |
| C-H | [CH2]Sc1cccnc1C(=O)O + [H] | 404 |
| C-H | CSc1[c]ccnc1C(=O)O + [H] | 474 |
| C-H | CSc1c[c]cnc1C(=O)O + [H] | 476 |
| C-H | CSc1cc[c]nc1C(=O)O + [H] | 457 |
| O-H | CSc1cccnc1C([O])=O + [H] | 442 |